# Calculated bond strengths (isolated molecules, 298.15 K, ±0.02 eV)

## CCCc1cccc(C=[N+]=[N-])c1

{"bond": "C-C", "radicals_formed": "[CH3] + [CH2]Cc1cccc(C=[N+]=[N-])c1", "bond_dissociation_enthalpy_ev": 3.907}
{"bond": "C-C", "radicals_formed": "[CH2]C + [CH2]c1cccc(C=[N+]=[N-])c1", "bond_dissociation_enthalpy_ev": 3.340}
{"bond": "C-C", "radicals_formed": "[CH2]CC + [N-]=[N+]=Cc1c[c]ccc1", "bond_dissociation_enthalpy_ev": 4.462}
{"bond": "C-C", "radicals_formed": "CCCc1c[c]ccc1 + [CH]=[N+]=[N-]", "bond_dissociation_enthalpy_ev": 4.512}
{"bond": "C-H", "radicals_formed": "[CH2]CCc1cccc(C=[N+]=[N-])c1 + [H]", "bond_dissociation_enthalpy_ev": 4.401}
{"bond": "C-H", "radicals_formed": "C[CH]Cc1cccc(C=[N+]=[N-])c1 + [H]", "bond_dissociation_enthalpy_ev": 4.292}
{"bond": "C-H", "radicals_formed": "CC[CH]c1cccc(C=[N+]=[N-])c1 + [H]", "bond_dissociation_enthalpy_ev": 3.822}
{"bond": "C-H", "radicals_formed": "CCCc1[c]ccc(C=[N+]=[N-])c1 + [H]", "bond_dissociation_enthalpy_ev": 4.907}
{"bond": "C-H", "radicals_formed": "CCCc1c[c]cc(C=[N+]=[N-])c1 + [H]", "bond_dissociation_enthalpy_ev": 4.877}
{"bond": "C-H", "radicals_formed": "CCCc1cc[c]c(C=[N+]=[N-])c1 + [H]", "bond_dissociation_enthalpy_ev": 4.918}
{"bond": "C-H", "radicals_formed": "CCCc1cccc([C]=[N+]=[N-])c1 + [H]", "bond_dissociation_enthalpy_ev": 4.069}
{"bond": "C-H", "radicals_formed": "CCCc1[c]c(C=[N+]=[N-])ccc1 + [H]", "bond_dissociation_enthalpy_ev": 4.897}

## CCCc1cccc(CC(=O)O)c1

{"bond": "C-C", "radicals_formed": "[CH3] + [CH2]Cc1cccc(CC(=O)O)c1", "bond_dissociation_enthalpy_ev": 3.913}
{"bond": "C-C", "radicals_formed": "[CH2]C + [CH2]c1cccc(CC(=O)O)c1", "bond_dissociation_enthalpy_ev": 3.340}
{"bond": "C-C", "radicals_formed": "[CH2]CC + O=C(O)Cc1c[c]ccc1", "bond_dissociation_enthalpy_ev": 4.469}
{"bond": "C-C", "radicals_formed": "CCCc1c[c]ccc1 + [CH2]C(=O)O", "bond_dissociation_enthalpy_ev": 4.250}
{"bond": "C-C", "radicals_formed": "[CH2]c1cccc(CCC)c1 + O=[C]O", "bond_dissociation_enthalpy_ev": 3.456}
{"bond": "C-O", "radicals_formed": "CCCc1cccc(C[C]=O)c1 + [OH]", "bond_dissociation_enthalpy_ev": 4.713}
{"bond": "C-H", "radicals_formed": "[CH2]CCc1cccc(CC(=O)O)c1 + [H]", "bond_dissociation_enthalpy_ev": 4.403}
{"bond": "C-H", "radicals_formed": "C[CH]Cc1cccc(CC(=O)O)c1 + [H]", "bond_dissociation_enthalpy_ev": 4.294}
{"bond": "C-H", "radicals_formed": "CC[CH]c1cccc(CC(=O)O)c1 + [H]", "bond_dissociation_enthalpy_ev": 3.823}
{"bond": "C-H", "radicals_formed": "CCCc1[c]ccc(CC(=O)O)c1 + [H]", "bond_dissociation_enthalpy_ev": 4.893}
{"bond": "C-H", "radicals_formed": "CCCc1c[c]cc(CC(=O)O)c1 + [H]", "bond_dissociation_enthalpy_ev": 4.881}
{"bond": "C-H", "radicals_formed": "CCCc1cc[c]c(CC(=O)O)c1 + [H]", "bond_dissociation_enthalpy_ev": 4.913}
{"bond": "C-H", "radicals_formed": "CCCc1cccc([CH]C(=O)O)c1 + [H]", "bond_dissociation_enthalpy_ev": 3.633}
{"bond": "O-H", "radicals_formed": "CCCc1cccc(CC([O])=O)c1 + [H]", "bond_dissociation_enthalpy_ev": 4.739}
{"bond": "C-H", "radicals_formed": "CCCc1[c]c(CC(=O)O)ccc1 + [H]", "bond_dissociation_enthalpy_ev": 4.888}

## CCCc1cccc(N(C)C)c1

{"bond": "C-C", "radicals_formed": "[CH3] + [CH2]Cc1cccc(N(C)C)c1", "bond_dissociation_enthalpy_ev": 3.900}
{"bond": "C-C", "radicals_formed": "[CH2]C + [CH2]c1cccc(N(C)C)c1", "bond_dissociation_enthalpy_ev": 3.339}
{"bond": "C-C", "radicals_formed": "[CH2]CC + CN(C)c1c[c]ccc1", "bond_dissociation_enthalpy_ev": 4.435}
{"bond": "C-N", "radicals_formed": "CCCc1c[c]ccc1 + C[N]C", "bond_dissociation_enthalpy_ev": 4.081}
{"bond": "C-N", "radicals_formed": "CCCc1cccc([N]C)c1 + [CH3]", "bond_dissociation_enthalpy_ev": 3.012}
{"bond": "C-H", "radicals_formed": "[CH2]CCc1cccc(N(C)C)c1 + [H]", "bond_dissociation_enthalpy_ev": 4.399}
{"bond": "C-H", "radicals_formed": "C[CH]Cc1cccc(N(C)C)c1 + [H]", "bond_dissociation_enthalpy_ev": 4.290}
{"bond": "C-H", "radicals_formed": "CC[CH]c1cccc(N(C)C)c1 + [H]", "bond_dissociation_enthalpy_ev": 3.830}
{"bond": "C-H", "radicals_formed": "CCCc1[c]ccc(N(C)C)c1 + [H]", "bond_dissociation_enthalpy_ev": 4.927}
{"bond": "C-H", "radicals_formed": "CCCc1c[c]cc(N(C)C)c1 + [H]", "bond_dissociation_enthalpy_ev": 4.858}
{"bond": "C-H", "radicals_formed": "CCCc1cc[c]c(N(C)C)c1 + [H]", "bond_dissociation_enthalpy_ev": 4.831}
{"bond": "C-H", "radicals_formed": "[CH2]N(C)c1cccc(CCC)c1 + [H]", "bond_dissociation_enthalpy_ev": 3.902}
{"bond": "C-H", "radicals_formed": "CCCc1[c]c(N(C)C)ccc1 + [H]", "bond_dissociation_enthalpy_ev": 4.813}

## CCCc1cccc(OC(C)=O)c1

{"bond": "C-C", "radicals_formed": "[CH3] + [CH2]Cc1cccc(OC(C)=O)c1", "bond_dissociation_enthalpy_ev": 3.911}
{"bond": "C-C", "radicals_formed": "[CH2]C + [CH2]c1cccc(OC(C)=O)c1", "bond_dissociation_enthalpy_ev": 3.350}
{"bond": "C-C", "radicals_formed": "[CH2]CC + CC(=O)Oc1c[c]ccc1", "bond_dissociation_enthalpy_ev": 4.484}
{"bond": "C-O", "radicals_formed": "CCCc1c[c]ccc1 + CC([O])=O", "bond_dissociation_enthalpy_ev": 4.342}
{"bond": "C-O", "radicals_formed": "CCCc1cccc([O])c1 + C[C]=O", "bond_dissociation_enthalpy_ev": 3.301}
{"bond": "C-C", "radicals_formed": "CCCc1cccc(O[C]=O)c1 + [CH3]", "bond_dissociation_enthalpy_ev": 4.068}
{"bond": "C-H", "radicals_formed": "[CH2]CCc1cccc(OC(C)=O)c1 + [H]", "bond_dissociation_enthalpy_ev": 4.397}
{"bond": "C-H", "radicals_formed": "C[CH]Cc1cccc(OC(C)=O)c1 + [H]", "bond_dissociation_enthalpy_ev": 4.286}
{"bond": "C-H", "radicals_formed": "CC[CH]c1cccc(OC(C)=O)c1 + [H]", "bond_dissociation_enthalpy_ev": 3.826}
{"bond": "C-H", "radicals_formed": "CCCc1[c]ccc(OC(C)=O)c1 + [H]", "bond_dissociation_enthalpy_ev": 4.907}
{"bond": "C-H", "radicals_formed": "CCCc1c[c]cc(OC(C)=O)c1 + [H]", "bond_dissociation_enthalpy_ev": 4.889}
{"bond": "C-H", "radicals_formed": "CCCc1cc[c]c(OC(C)=O)c1 + [H]", "bond_dissociation_enthalpy_ev": 4.960}
{"bond": "C-H", "radicals_formed": "[CH2]C(=O)Oc1cccc(CCC)c1 + [H]", "bond_dissociation_enthalpy_ev": 4.285}
{"bond": "C-H", "radicals_formed": "CCCc1[c]c(OC(C)=O)ccc1 + [H]", "bond_dissociation_enthalpy_ev": 4.925}

## CCCc1cccc(OC)c1

{"bond": "C-C", "radicals_formed": "[CH3] + [CH2]Cc1cccc(OC)c1", "bond_dissociation_enthalpy_ev": 3.898}
{"bond": "C-C", "radicals_formed": "[CH2]C + [CH2]c1cccc(OC)c1", "bond_dissociation_enthalpy_ev": 3.324}
{"bond": "C-C", "radicals_formed": "[CH2]CC + COc1c[c]ccc1", "bond_dissociation_enthalpy_ev": 4.446}
{"bond": "C-O", "radicals_formed": "CCCc1c[c]ccc1 + C[O]", "bond_dissociation_enthalpy_ev": 4.405}
{"bond": "C-O", "radicals_formed": "CCCc1cccc([O])c1 + [CH3]", "bond_dissociation_enthalpy_ev": 2.802}
{"bond": "C-H", "radicals_formed": "[CH2]CCc1cccc(OC)c1 + [H]", "bond_dissociation_enthalpy_ev": 4.400}
{"bond": "C-H", "radicals_formed": "C[CH]Cc1cccc(OC)c1 + [H]", "bond_dissociation_enthalpy_ev": 4.296}
{"bond": "C-H", "radicals_formed": "CC[CH]c1cccc(OC)c1 + [H]", "bond_dissociation_enthalpy_ev": 3.813}
{"bond": "C-H", "radicals_formed": "CCCc1[c]ccc(OC)c1 + [H]", "bond_dissociation_enthalpy_ev": 4.923}
{"bond": "C-H", "radicals_formed": "CCCc1c[c]cc(OC)c1 + [H]", "bond_dissociation_enthalpy_ev": 4.868}
{"bond": "C-H", "radicals_formed": "CCCc1cc[c]c(OC)c1 + [H]", "bond_dissociation_enthalpy_ev": 4.891}
{"bond": "C-H", "radicals_formed": "[CH2]Oc1cccc(CCC)c1 + [H]", "bond_dissociation_enthalpy_ev": 4.227}
{"bond": "C-H", "radicals_formed": "CCCc1[c]c(OC)ccc1 + [H]", "bond_dissociation_enthalpy_ev": 4.873}

## CCCc1cccc(ON=O)c1

{"bond": "C-C", "radicals_formed": "[CH3] + [CH2]Cc1cccc(ON=O)c1", "bond_dissociation_enthalpy_ev": 3.910}
{"bond": "C-C", "radicals_formed": "[CH2]C + [CH2]c1cccc(ON=O)c1", "bond_dissociation_enthalpy_ev": 3.343}
{"bond": "C-C", "radicals_formed": "[CH2]CC + O=NOc1c[c]ccc1", "bond_dissociation_enthalpy_ev": 4.477}
{"bond": "C-O", "radicals_formed": "CCCc1c[c]ccc1 + [O]N=O", "bond_dissociation_enthalpy_ev": 3.169}
{"bond": "N-O", "radicals_formed": "CCCc1cccc([O])c1 + [N]=O", "bond_dissociation_enthalpy_ev": 0.853}
{"bond": "C-H", "radicals_formed": "[CH2]CCc1cccc(ON=O)c1 + [H]", "bond_dissociation_enthalpy_ev": 4.404}
{"bond": "C-H", "radicals_formed": "C[CH]Cc1cccc(ON=O)c1 + [H]", "bond_dissociation_enthalpy_ev": 4.296}
{"bond": "C-H", "radicals_formed": "CC[CH]c1cccc(ON=O)c1 + [H]", "bond_dissociation_enthalpy_ev": 3.831}
{"bond": "C-H", "radicals_formed": "CCCc1[c]ccc(ON=O)c1 + [H]", "bond_dissociation_enthalpy_ev": 4.912}
{"bond": "C-H", "radicals_formed": "CCCc1c[c]cc(ON=O)c1 + [H]", "bond_dissociation_enthalpy_ev": 4.891}
{"bond": "C-H", "radicals_formed": "CCCc1cc[c]c(ON=O)c1 + [H]", "bond_dissociation_enthalpy_ev": 4.957}
{"bond": "C-H", "radicals_formed": "CCCc1[c]c(ON=O)ccc1 + [H]", "bond_dissociation_enthalpy_ev": 4.938}

## CCCc1cccc(P(=O)(OC)OC)c1

{"bond": "C-C", "radicals_formed": "[CH3] + [CH2]Cc1cccc(P(=O)(OC)OC)c1", "bond_dissociation_enthalpy_ev": 3.907}
{"bond": "C-C", "radicals_formed": "[CH2]C + [CH2]c1cccc(P(=O)(OC)OC)c1", "bond_dissociation_enthalpy_ev": 3.345}
{"bond": "C-C", "radicals_formed": "[CH2]CC + COP(=O)(OC)c1c[c]ccc1", "bond_dissociation_enthalpy_ev": 4.478}
{"bond": "C-P", "radicals_formed": "CCCc1c[c]ccc1 + CO[P](=O)OC", "bond_dissociation_enthalpy_ev": 4.492}
{"bond": "O-P", "radicals_formed": "CCCc1cccc([P](=O)OC)c1 + C[O]", "bond_dissociation_enthalpy_ev": 4.737}
{"bond": "C-O", "radicals_formed": "CCCc1cccc(P([O])(=O)OC)c1 + [CH3]", "bond_dissociation_enthalpy_ev": 3.921}
{"bond": "C-H", "radicals_formed": "[CH2]CCc1cccc(P(=O)(OC)OC)c1 + [H]", "bond_dissociation_enthalpy_ev": 4.403}
{"bond": "C-H", "radicals_formed": "C[CH]Cc1cccc(P(=O)(OC)OC)c1 + [H]", "bond_dissociation_enthalpy_ev": 4.295}
{"bond": "C-H", "radicals_formed": "CC[CH]c1cccc(P(=O)(OC)OC)c1 + [H]", "bond_dissociation_enthalpy_ev": 3.835}
{"bond": "C-H", "radicals_formed": "CCCc1[c]ccc(P(=O)(OC)OC)c1 + [H]", "bond_dissociation_enthalpy_ev": 4.874}
{"bond": "C-H", "radicals_formed": "CCCc1c[c]cc(P(=O)(OC)OC)c1 + [H]", "bond_dissociation_enthalpy_ev": 4.884}
{"bond": "C-H", "radicals_formed": "CCCc1cc[c]c(P(=O)(OC)OC)c1 + [H]", "bond_dissociation_enthalpy_ev": 4.922}
{"bond": "C-H", "radicals_formed": "[CH2]OP(=O)(OC)c1cccc(CCC)c1 + [H]", "bond_dissociation_enthalpy_ev": 4.300}
{"bond": "C-H", "radicals_formed": "CCCc1[c]c(P(=O)(OC)OC)ccc1 + [H]", "bond_dissociation_enthalpy_ev": 4.903}

## CCCc1cccc(S(C)(=O)=O)c1

{"bond": "C-C", "radicals_formed": "[CH3] + [CH2]Cc1cccc(S(C)(=O)=O)c1", "bond_dissociation_enthalpy_ev": 3.913}
{"bond": "C-C", "radicals_formed": "[CH2]C + [CH2]c1cccc(S(C)(=O)=O)c1", "bond_dissociation_enthalpy_ev": 3.359}
{"bond": "C-C", "radicals_formed": "[CH2]CC + CS(=O)(=O)c1c[c]ccc1", "bond_dissociation_enthalpy_ev": 4.503}
{"bond": "C-S", "radicals_formed": "CCCc1c[c]ccc1 + C[S](=O)=O", "bond_dissociation_enthalpy_ev": 3.613}
{"bond": "C-S", "radicals_formed": "CCCc1cccc([S](=O)=O)c1 + [CH3]", "bond_dissociation_enthalpy_ev": 3.106}
{"bond": "C-H", "radicals_formed": "[CH2]CCc1cccc(S(C)(=O)=O)c1 + [H]", "bond_dissociation_enthalpy_ev": 4.410}
{"bond": "C-H", "radicals_formed": "C[CH]Cc1cccc(S(C)(=O)=O)c1 + [H]", "bond_dissociation_enthalpy_ev": 4.303}
{"bond": "C-H", "radicals_formed": "CC[CH]c1cccc(S(C)(=O)=O)c1 + [H]", "bond_dissociation_enthalpy_ev": 3.821}
{"bond": "C-H", "radicals_formed": "CCCc1[c]ccc(S(C)(=O)=O)c1 + [H]", "bond_dissociation_enthalpy_ev": 4.892}
{"bond": "C-H", "radicals_formed": "CCCc1c[c]cc(S(C)(=O)=O)c1 + [H]", "bond_dissociation_enthalpy_ev": 4.900}
{"bond": "C-H", "radicals_formed": "CCCc1cc[c]c(S(C)(=O)=O)c1 + [H]", "bond_dissociation_enthalpy_ev": 4.973}
{"bond": "C-H", "radicals_formed": "[CH2]S(=O)(=O)c1cccc(CCC)c1 + [H]", "bond_dissociation_enthalpy_ev": 4.522}
{"bond": "C-H", "radicals_formed": "CCCc1[c]c(S(C)(=O)=O)ccc1 + [H]", "bond_dissociation_enthalpy_ev": 4.953}